Computed isomers (gas phase, 298.15 K)

C10H17NO4S2 (±1.1 kJ/mol):

isomer: relative enthalpy (kJ/mol)
COC(=O)[C@@H]1O[C@@H]2[C@H](CCSC[C@@H]2NO)CS1: 12
COC(=O)[C@@H]1O[C@@H]2[C@@H](CCSC[C@@H]2NO)CS1: 9
COC(=O)[C@@H]1O[C@H]2[C@@H](CCSC[C@@H]2NO)CS1: 5
COC(=O)[C@@H]1O[C@@H]2[C@H](CCSC[C@H]2NO)CS1: 0

C10H11NO2 (±1 kJ/mol):

NC(=O)c1cccc(/C=C\CO)c1: 3
NC(=O)c1cccc(/C=C/CO)c1: 0

C15H12N6O2S (±1.4 kJ/mol):

NS(=O)(=O)/C=C\c1cnnnc1/C=N\c1cccc2ncccc12: 20
NS(=O)(=O)/C=C\c1cnnnc1/C=N/c1cccc2ncccc12: 15
NS(=O)(=O)/C=C/c1cnnnc1/C=N/c1cccc2ncccc12: 2
NS(=O)(=O)/C=C/c1cnnnc1/C=N\c1cccc2ncccc12: 0

C17H20N4O2 (±1.4 kJ/mol):

C#C[C@@]1(NC(=O)[C@]23CCCC[C@@H]2NCO3)Cc2ncc(C)nc21: 23
C#C[C@@]1(NC(=O)[C@@]23CCCC[C@H]2NCO3)Cc2ncc(C)nc21: 20
C#C[C@@]1(NC(=O)[C@@]23CCCC[C@@H]2NCO3)Cc2ncc(C)nc21: 2
C#C[C@@]1(NC(=O)[C@]23CCCC[C@H]2NCO3)Cc2ncc(C)nc21: 0

C12H12O4 (±1.1 kJ/mol):

CC(=O)OC/C=C\c1cccc(C(=O)O)c1: 8
CC(=O)OC/C=C/c1cccc(C(=O)O)c1: 0

C11H10F2N4O (±3 kJ/mol):

C#CO/N=C/C(F)(F)/C=C(\CN)c1ccnnc1: 424
C=C(NO)c1ccc2nnnc(C)c2c1C(F)F: 193
CCc1cc(/N=C/c2oncc2C(F)F)ncn1: 0